Calculated interaction energies (isolated molecules, molecules kept rigid in the shapes that they have in contact, zero with the same shapes far apart, ±0.004 eV)

**C[C@@H](Cl)CC=O and phenol, Oc1ccccc1, O···H**

distance (Å): interaction energy (eV)
1.59: -0.122
1.79: -0.292
1.99: -0.329
2.19: -0.310
2.39: -0.270
2.69: -0.208
2.99: -0.156
3.49: -0.096
3.99: -0.061
4.99: -0.028
5.99: -0.014
7.99: -0.005

**uracil, O=c1cc[nH]c(=O)[nH]1 and hydrogen, [H][H], O···H**

2.28: -0.027
2.48: -0.049
2.68: -0.054
2.88: -0.051
3.08: -0.045
3.38: -0.034
3.68: -0.024
4.18: -0.013
4.68: -0.007
5.68: -0.002
6.68: -0.001
8.68: 0.000

**O=C/C=C/CCl and N-methylacetamide, CNC(C)=O, O···H**

1.66: -0.130
1.86: -0.255
2.06: -0.283
2.26: -0.267
2.46: -0.236
2.76: -0.185
3.06: -0.141
3.56: -0.089
4.06: -0.057
5.06: -0.027
6.06: -0.014
8.06: -0.005

**C[C@@H](Cl)C(=O)O and methylamine, CN, H···N**

1.31: -0.163
1.51: -0.539
1.71: -0.619
1.91: -0.577
2.11: -0.495
2.41: -0.367
2.71: -0.264
3.21: -0.151
3.71: -0.090
4.71: -0.037
5.71: -0.016
7.71: -0.005